Conformers of C[C@H]1SC[C@H]2SCO[C@@H]2[C@]1(CO)B(O)O, calculated (isolated molecules, atoms numbered as in the SMILES, hydrogens last, ±0.1 kcal/mol):

| conformer | shape | ΔE (kcal/mol) |
| --- | --- | --- |
| 1 | C9-C10-C11-O12 172°; C10-C11-O12-H28 170°; C9-C10-B13-O14 -147°; C10-B13-O14-H29 -178°; C10-B13-O15-H30 -4°; C1 on C2 axial; S6 on C5 equatorial; O8 on C9 equatorial; C11 on C10 equatorial; B13 on C10 axial; hydrogen bond O15-H···O8 1.96 Å | 0.00 |
| 2 | C9-C10-C11-O12 169°; C10-C11-O12-H28 172°; C9-C10-B13-O14 -12°; C10-B13-O14-H29 179°; C10-B13-O15-H30 -7°; C1 on C2 axial; S6 on C5 equatorial; O8 on C9 equatorial; C11 on C10 equatorial; B13 on C10 axial; hydrogen bond O15-H···O12 1.92 Å | 0.78 |
| 3 | C9-C10-C11-O12 -57°; C10-C11-O12-H28 177°; C9-C10-B13-O14 -88°; C10-B13-O14-H29 177°; C10-B13-O15-H30 -9°; hydrogen bond O15-H···O12 1.94 Å | 1.87 |
| 4 | C9-C10-C11-O12 37°; C10-C11-O12-H28 -74°; C9-C10-B13-O14 -173°; C10-B13-O14-H29 -179°; C10-B13-O15-H30 176°; C1 on C2 axial; S6 on C5 equatorial; O8 on C9 equatorial; C11 on C10 equatorial; B13 on C10 axial | 5.40 |